# Conformers (calculated, isolated molecules, atoms numbered as in the SMILES, hydrogens last, ±0.4 kJ/mol)

## CC(=O)CCOC(=O)OCC(C)(C)C

conformer	shape	energy above the lowest (kJ/mol)
1	C1-C2-C4-C5 178°; C2-C4-C5-O6 173°; C4-C5-O6-C7 78°; C5-O6-C7-O8 1°; O6-C7-O9-C10 180°	0.00
2	C1-C2-C4-C5 -158°; C2-C4-C5-O6 71°; C4-C5-O6-C7 -176°; C5-O6-C7-O8 -2°; O6-C7-O9-C10 -180°	1.66
3	C1-C2-C4-C5 -113°; C2-C4-C5-O6 62°; C4-C5-O6-C7 -180°; C5-O6-C7-O8 -2°; O6-C7-O9-C10 180°	2.46
4	C1-C2-C4-C5 -180°; C2-C4-C5-O6 180°; C4-C5-O6-C7 180°; C5-O6-C7-O8 0°; O6-C7-O9-C10 -180°	2.76

## CC(=O)CCOC(=O)OCC(C)C

conformer	shape	energy above the lowest (kJ/mol)
1	C1-C2-C4-C5 177°; C2-C4-C5-O6 175°; C4-C5-O6-C7 79°; C5-O6-C7-O8 0°; O6-C7-O9-C10 -177°	0.00
2	C1-C2-C4-C5 -177°; C2-C4-C5-O6 -175°; C4-C5-O6-C7 -79°; C5-O6-C7-O8 1°; O6-C7-O9-C10 -180°	0.17
3	C1-C2-C4-C5 177°; C2-C4-C5-O6 176°; C4-C5-O6-C7 79°; C5-O6-C7-O8 0°; O6-C7-O9-C10 -179°	0.36
4	C1-C2-C4-C5 -161°; C2-C4-C5-O6 70°; C4-C5-O6-C7 -172°; C5-O6-C7-O8 -3°; O6-C7-O9-C10 -177°	1.20
5	C1-C2-C4-C5 -178°; C2-C4-C5-O6 -176°; C4-C5-O6-C7 -79°; C5-O6-C7-O8 1°; O6-C7-O9-C10 178°	1.54

## CC(=O)CCOC(=O)OCC(F)F

conformer	shape	energy above the lowest (kJ/mol)
1	C1-C2-C4-C5 -176°; C2-C4-C5-O6 -176°; C4-C5-O6-C7 -79°; C5-O6-C7-O8 1°; O6-C7-O9-C10 -178°	0.00
2	C1-C2-C4-C5 -179°; C2-C4-C5-O6 -175°; C4-C5-O6-C7 -79°; C5-O6-C7-O8 0°; O6-C7-O9-C10 180°	1.46
3	C1-C2-C4-C5 -158°; C2-C4-C5-O6 70°; C4-C5-O6-C7 81°; C5-O6-C7-O8 1°; O6-C7-O9-C10 -178°	1.85
4	C1-C2-C4-C5 159°; C2-C4-C5-O6 -71°; C4-C5-O6-C7 178°; C5-O6-C7-O8 2°; O6-C7-O9-C10 -180°	3.44
5	C1-C2-C4-C5 180°; C2-C4-C5-O6 180°; C4-C5-O6-C7 -179°; C5-O6-C7-O8 0°; O6-C7-O9-C10 -180°	3.99